**Reaction enthalpies from bond strengths, computed (isolated molecules, 298.15 K, bond dissociation enthalpies in kJ/mol, from a machine-learned potential, ±2 kJ/mol)**

O=C(OCS)C(O)CO + C (methane) → CC(O)CO + O=COCS; broken C-C in O=C(OCS)C(O)CO 372, C-H in C (methane) 438; formed C-C in CC(O)CO 363, C-H in O=COCS 417; ΔH 810 - 780 = 30 kJ/mol